Relaxed molecules, calculated positions (Å). Atoms in no particular order

atom x y z
C1 -2.252 -1.804 0.764
H2 1.766 -2.045 -2.585
H3 1.770 1.711 -1.388
H4 2.440 -0.714 -1.509
O5 -1.833 -0.755 -0.080
H6 -3.187 -2.182 0.360
C7 -0.589 -0.191 0.301
O8 1.146 -0.068 -3.066
C9 0.304 -0.500 -1.995
C10 1.645 -1.058 -2.158
C11 -0.724 0.785 1.460
H12 1.185 0.544 2.448
H13 -2.422 -1.466 1.789
C14 0.645 1.308 1.879
H15 -0.824 1.150 -1.323
H16 -1.356 1.611 1.128
H17 -0.538 -1.101 -2.317
H18 -1.222 0.308 2.303
H19 0.099 -1.001 0.589
C20 -0.025 0.514 -0.924
H21 0.529 2.157 2.554
C22 1.463 1.716 0.689
C23 1.155 1.371 -0.563
H24 2.341 2.324 0.867
H25 -1.515 -2.612 0.779

Bonds of each atom but hydrogen, with their lengths:
C1: O5 1.410, H6 1.086, H13 1.093, H25 1.094
O5: C1 1.410, C7 1.418
C7: O5 1.418, C11 1.521, H19 1.101, C20 1.522
O8: C9 1.429, C10 1.433
C9: O8 1.429, C10 1.462, H17 1.083, C20 1.511
C10: H2 1.082, H4 1.082, O8 1.433, C9 1.462
C11: C7 1.521, C14 1.524, H16 1.092, H18 1.089
C14: C11 1.524, H12 1.095, H21 1.091, C22 1.501
C20: C7 1.522, C9 1.511, H15 1.096, C23 1.502
C22: C14 1.501, C23 1.335, H24 1.083
C23: H3 1.084, C20 1.502, C22 1.335

Double bond: C22=C23

SMILES: CO[C@@H]1CCC=C[C@H]1[C@@H]1CO1

Atoms in the order of the SMILES: C1, O5, C7, C11, C14, C22, C23, C20, C9, C10, O8

---

atom x y z
C1 1.297 1.467 -0.353
O2 -1.854 1.724 -1.239
C3 -3.048 -0.366 -1.088
H4 2.932 -1.525 1.445
H5 -2.503 0.145 2.895
H6 0.504 -1.695 -1.069
C7 -0.869 1.447 2.649
H8 -1.821 0.909 4.439
H9 0.826 2.289 -0.875
H10 -3.828 -0.543 -0.347
H11 3.011 1.441 -1.643
N12 4.326 -0.629 -0.627
H13 -1.790 -1.960 -0.359
C14 0.649 0.890 0.736
H15 -2.928 -2.438 -1.614
C16 -1.167 -1.473 -2.336
C17 2.477 -0.682 0.941
H18 0.766 -0.650 2.225
O19 -1.720 0.487 0.643
H20 -0.882 2.366 0.729
C21 -1.782 0.795 3.365
C22 2.522 0.984 -0.791
C23 3.127 -0.097 -0.149
H24 4.863 -1.128 0.061
H25 -1.500 -1.262 -3.347
C26 1.256 -0.189 1.377
H27 -0.149 2.092 3.141
C28 -2.238 -1.652 -1.304
C29 -0.711 1.380 1.163
C30 -2.159 0.746 -0.605
H31 0.874 -1.352 -2.845
H32 4.897 0.026 -1.134
C33 0.137 -1.513 -2.071
H34 -3.510 -0.038 -2.016

Bonds of each atom but hydrogen, with their lengths:
C1: H9 1.082, C14 1.392, C22 1.388
O2: C30 1.205
C3: H10 1.090, C28 1.535, C30 1.503, H34 1.087
C7: C21 1.331, H27 1.085, C29 1.496
N12: C23 1.396, H24 1.005, H32 1.006
C14: C1 1.392, C26 1.394, C29 1.507
C16: H25 1.085, C28 1.498, C33 1.331
C17: H4 1.082, C23 1.397, C26 1.387
O19: C29 1.444, C30 1.348
C21: H5 1.079, C7 1.331, H8 1.081
C22: C1 1.388, H11 1.083, C23 1.395
C23: N12 1.396, C17 1.397, C22 1.395
C26: C14 1.394, C17 1.387, H18 1.082
C28: C3 1.535, H13 1.090, H15 1.091, C16 1.498
C29: C7 1.496, C14 1.507, O19 1.444, H20 1.091
C30: O2 1.205, C3 1.503, O19 1.348
C33: H6 1.083, C16 1.331, H31 1.081

Double bonds: O2=C30, C7=C21, C16=C33
Aromatic bonds: C1:C14, C1:C22, C14:C26, C17:C23, C17:C26, C22:C23

SMILES: C=CCCC(=O)O[C@@H](C=C)c1ccc(N)cc1

Atoms in the order of the SMILES: C33, C16, C28, C3, C30, O2, O19, C29, C7, C21, C14, C1, C22, C23, N12, C17, C26